# Computed geometry and vibrations (isolated molecules, Å, at the energy minimum)

## COCC=C=CC(=O)OC, C7H10O3

Harmonic vibrations (cm^-1): 39, 50, 68, 110, 132, 158, 173, 222, 246, 293, 370, 391, 442, 524, 579, 688, 716, 819, 863, 895, 942, 969, 1066, 1079, 1120, 1148, 1186, 1186, 1220, 1222, 1270, 1304, 1320, 1384, 1437, 1480, 1480, 1496, 1500, 1502, 1509, 1520, 1779, 2017, 3004, 3017, 3065, 3074, 3105, 3146, 3148, 3164, 3177, 3198
Zero-point energy: 101.5 kcal/mol
Entropy at 298.15 K (vibrations below 60 cm^-1 counted as 60): 445.2 J/(mol K)
Rotational constants (GHz): 2.283, 0.712, 0.569

20
COCC=C=CC(=O)OC
C 1.9374 1.2978 0.5691
O 2.3249 1.5911 -0.7596
C 1.8990 0.6018 -1.6689
C 0.4082 0.6557 -1.8929
C -0.3942 -0.3134 -1.5515
C -1.1753 -1.3022 -1.1851
C -1.7642 -1.4056 0.1676
O -2.5147 -2.2890 0.4999
O -1.3680 -0.4166 0.9845
C -1.9195 -0.4900 2.3033
H 2.3042 2.1098 1.1893
H 2.3855 0.3565 0.9022
H 0.8526 1.2209 0.6667
H 2.4198 0.8086 -2.6020
H 2.1835 -0.3957 -1.3193
H 0.0012 1.5641 -2.3210
H -1.4367 -2.1007 -1.8647
H -1.6475 -1.4302 2.7755
H -1.4934 0.3485 2.8420
H -3.0028 -0.4114 2.2651

## COCC=C=CC(C)C, C8H14O

Harmonic vibrations (cm^-1): 41, 60, 79, 128, 168, 192, 237, 240, 274, 346, 356, 380, 421, 464, 550, 636, 751, 814, 892, 930, 942, 952, 978, 991, 1074, 1100, 1128, 1152, 1156, 1186, 1214, 1221, 1281, 1318, 1340, 1362, 1387, 1404, 1420, 1455, 1478, 1492, 1495, 1497, 1499, 1508, 1514, 1520, 2020, 2995, 3008, 3015, 3030, 3033, 3061, 3095, 3106, 3110, 3112, 3118, 3132, 3141, 3146
Zero-point energy: 127.4 kcal/mol
Entropy at 298.15 K (vibrations below 60 cm^-1 counted as 60): 433.6 J/(mol K)
Rotational constants (GHz): 2.818, 0.773, 0.683

23
COCC=C=CC(C)C
C -2.7194 -1.0985 0.3609
O -3.3075 0.0681 -0.1717
C -2.4003 1.1502 -0.2239
C -1.3123 0.9440 -1.2441
C -0.0362 1.0185 -0.9613
C 1.2344 1.1068 -0.6596
C 2.1004 -0.0391 -0.1950
C 1.3384 -1.3522 -0.1238
C 2.7257 0.3048 1.1552
H -2.3302 -0.9143 1.3680
H -3.4992 -1.8528 0.4107
H -1.9022 -1.4621 -0.2666
H -1.9518 1.3247 0.7599
H -3.0016 2.0180 -0.4916
H -1.6309 0.7318 -2.2593
H 1.7119 2.0793 -0.7320
H 2.9109 -0.1447 -0.9232
H 0.9061 -1.6147 -1.0886
H 1.9997 -2.1593 0.1896
H 0.5245 -1.2794 0.5994
H 3.4205 -0.4744 1.4682
H 3.2694 1.2483 1.1125
H 1.9499 0.3969 1.9162

## COCC=C=C[C@H]1CO1, C7H10O2

Harmonic vibrations (cm^-1): 32, 60, 79, 124, 162, 193, 236, 344, 378, 417, 453, 557, 562, 761, 843, 854, 886, 940, 951, 977, 1071, 1095, 1114, 1152, 1156, 1164, 1186, 1190, 1219, 1266, 1281, 1311, 1371, 1402, 1476, 1489, 1496, 1501, 1518, 1534, 2023, 3002, 3017, 3063, 3103, 3109, 3145, 3148, 3155, 3159, 3205
Zero-point energy: 98.5 kcal/mol
Entropy at 298.15 K (vibrations below 60 cm^-1 counted as 60): 415.6 J/(mol K)
Rotational constants (GHz): 3.716, 0.660, 0.595

19
COCC=C=C[C@H]1CO1
C 2.7796 -0.1148 0.2560
O 2.8161 -0.5540 -1.0850
C 1.5972 -1.1426 -1.4891
C 0.5044 -0.1204 -1.6663
C -0.5885 -0.1120 -0.9486
C -1.6631 -0.1144 -0.1995
C -1.7429 0.6280 1.0759
C -3.0287 1.1030 1.5890
O -2.4033 -0.0504 2.1521
H 2.0264 0.6624 0.4058
H 2.5628 -0.9474 0.9323
H 3.7612 0.2884 0.4845
H 1.2780 -1.9012 -0.7677
H 1.8067 -1.6288 -2.4404
H 0.6640 0.6452 -2.4172
H -2.5422 -0.6731 -0.5001
H -0.8444 1.1582 1.3685
H -3.9259 0.9016 1.0169
H -3.0573 1.9723 2.2331

## COCC=C=CC=O, C6H8O2

Harmonic vibrations (cm^-1): 38, 75, 120, 145, 180, 212, 256, 375, 449, 467, 537, 598, 750, 898, 946, 972, 1011, 1064, 1099, 1129, 1156, 1186, 1219, 1255, 1313, 1372, 1401, 1449, 1478, 1497, 1501, 1518, 1750, 2004, 2945, 3004, 3018, 3066, 3104, 3149, 3160, 3184
Zero-point energy: 80.1 kcal/mol
Entropy at 298.15 K (vibrations below 60 cm^-1 counted as 60): 394.7 J/(mol K)
Rotational constants (GHz): 4.517, 0.856, 0.749

16
COCC=C=CC=O
C -0.9828 0.9583 1.8432
O -1.9556 1.0588 0.8238
C -1.3967 0.9617 -0.4653
C -0.9433 -0.4425 -0.7816
C 0.2787 -0.7378 -1.1294
C 1.5278 -1.0111 -1.4359
C 2.4934 -1.3404 -0.3731
O 3.6560 -1.5957 -0.5847
H -0.2128 1.7261 1.7223
H -1.4973 1.1104 2.7867
H -0.5031 -0.0232 1.8479
H -2.1868 1.2520 -1.1555
H -0.5574 1.6551 -0.5794
H -1.6861 -1.2291 -0.7120
H 1.8851 -1.0050 -2.4573
H 2.0810 -1.3376 0.6503